(BeO)18 clusters by shape (machine-learned potential, ±1.7 kJ/mol), calculated

| shape | neighbours per atom | length × width × height (Å) | energy above the lowest of the shapes tried (kJ/mol) |
| --- | --- | --- | --- |
| hollow cage | 3.0 | 6.8 × 4.7 × 4.4 | 0 |
| stack of 6 rings of 6 atoms | 3.7 | 8.2 × 3.6 × 3.1 | 825 |

Lowest (Å):
Be (0.17, 0.32, 0.94); O (0.05, -0.63, 2.17); Be (-0.58, -0.11, 3.45); O (0.05, -0.54, 4.81); Be (-0.60, 0.00, 6.07); O (0.06, 0.25, 7.47); O (-0.70, 1.54, 0.75); Be (-1.26, 2.02, 2.13); O (-1.44, 1.21, 3.41); Be (-1.41, 2.00, 4.75); O (-1.57, 1.22, 6.05); Be (-0.71, 1.61, 7.29); Be (0.10, 2.90, 0.93); O (-0.70, 3.47, 2.14); Be (0.03, 3.75, 3.45); O (-0.70, 3.40, 4.78); Be (0.06, 3.68, 6.07); O (-0.09, 2.98, 7.46); O (1.74, 0.31, 0.80); Be (1.59, -0.39, 2.19); O (2.35, -0.11, 3.48); Be (1.62, -0.46, 4.81); O (2.35, -0.18, 6.12); Be (1.55, 0.39, 7.33); Be (2.36, 1.68, 0.97); O (3.22, 2.07, 2.21); Be (3.06, 1.28, 3.51); O (3.09, 2.08, 4.85); Be (2.91, 1.27, 6.12); O (2.35, 1.74, 7.50); O (1.59, 3.04, 0.79); Be (2.25, 3.29, 2.18); O (1.60, 3.83, 3.45); Be (2.24, 3.40, 4.80); O (1.60, 3.92, 6.09); Be (1.48, 2.96, 7.32)

(CsCl)8 clusters by shape (±0.017 eV)

| shape | neighbours per atom | length × width × height (Å) | energy above the lowest (eV) |
| --- | --- | --- | --- |
| stack of 2 rings of 8 atoms | 3.0 | 8.0 × 7.9 × 3.4 | 0.83 |
| hollow cage | 3.0 | 8.5 × 6.1 × 6.1 | 0.68 |
| block of 2 × 2 × 4 atoms | 3.5 | 10.0 × 3.5 × 3.5 | 0.00 |

Lowest (Å):
atom,x,y,z
Cs,4.727,2.356,-0.081
Cl,2.330,4.421,-0.725
Cs,2.032,5.272,2.376
Cl,-2.196,-0.404,0.040
Cs,-4.401,-2.792,0.494
Cl,-2.018,-4.818,1.298
Cs,0.308,-2.538,0.718
Cl,4.407,3.181,3.026
Cl,2.510,-0.026,0.339
Cs,0.018,2.068,-0.495
Cl,-0.160,2.867,2.760
Cs,-2.503,0.520,3.258
Cl,-4.589,-2.021,3.624
Cs,-2.232,-4.074,4.433
Cl,-0.056,-1.672,3.938
Cs,2.274,0.717,3.604

(MgO)18 clusters by shape (from a machine-learned potential, ±0.4 kcal/mol)

shape                         neighbours per atom  length × width × height (Å)  energy above the lowest of the shapes tried (kcal/mol)
block of 2 × 3 × 6 atoms      4.0                  9.9 × 4.2 × 2.3              26.3
stack of 6 rings of 6 atoms   3.7                  9.8 × 4.1 × 3.6              18.1
hollow cage                   3.0                  8.3 × 5.6 × 5.3              65.7
stack of 3 rings of 12 atoms  3.3                  7.6 × 7.5 × 4.0              108.4
block of 3 × 3 × 4 atoms      4.2                  6.1 × 4.2 × 4.2              0.0

Lowest (Å):
Mg 0.204 0.213 0.272
O 0.036 0.043 2.148
Mg 0.104 0.108 4.203
O 0.131 0.131 6.129
O 0.048 2.119 0.069
Mg 0.026 2.114 2.192
O -0.002 2.110 4.115
Mg 0.109 2.104 6.170
Mg 0.201 4.024 0.281
O 0.033 4.186 2.158
Mg 0.101 4.111 4.213
O 0.127 4.078 6.140
O 2.110 0.061 0.067
Mg 2.108 0.039 2.189
O 2.106 0.006 4.112
Mg 2.105 0.113 6.167
Mg 2.108 2.121 0.090
O 2.106 2.117 2.106
Mg 2.104 2.112 4.174
O 2.102 2.106 6.204
O 2.106 4.181 0.076
Mg 2.104 4.195 2.199
O 2.102 4.217 4.122
Mg 2.101 4.099 6.177
Mg 4.016 0.217 0.275
O 4.180 0.047 2.152
Mg 4.108 0.112 4.207
O 4.078 0.135 6.133
O 4.169 2.123 0.074
Mg 4.186 2.119 2.196
O 4.210 2.114 4.119
Mg 4.096 2.108 6.174
Mg 4.012 4.028 0.284
O 4.176 4.190 2.162
Mg 4.104 4.115 4.217
O 4.074 4.082 6.143

(ZnSe)4 clusters by shape (from a machine-learned potential, ±0.4 kcal/mol)

shape          neighbours per atom  length × width × height (Å)  energy above the lowest (kcal/mol)
cube           3.0                  2.9 × 2.9 × 2.9              8.1
puckered ring  2.0                  4.4 × 4.4 × 1.2              0.0

Lowest (Å):
Zn (0.65, -2.19, -2.00); Se (3.83, -0.24, 1.21); Zn (2.19, 1.12, 0.48); Se (2.76, -2.96, -2.23); Se (-1.44, -1.37, -1.74); Zn (-0.49, 0.55, -1.03); Zn (3.33, -1.61, -0.51); Se (0.52, 2.43, -0.29)